## Conformers of CCc1ccnc(-c2ccco2)n1, computed (isolated molecules, atoms numbered as in the SMILES, hydrogens last, from a machine-learned potential, ±0.4 kJ/mol)

conformer: shape | energy above the lowest (kJ/mol)
1: C1-C2-C3-C4 109°; N6-C7-C8-C9 2° | 0.0
2: C1-C2-C3-C4 -89°; N6-C7-C8-C9 180° | 1.1
3: C1-C2-C3-C4 -39°; N6-C7-C8-C9 -179° | 4.4